Computed enthalpies of isomers (gas phase, 298.15 K, machine-learned potential, ±0.011 eV):

C9H10N2O3:

isomer: enthalpy above the lowest of these (eV)
N/C=C(\O)Cc1ccc([N+](=O)[O-])cc1: 0.000
N/C=C(/O)Cc1ccc([N+](=O)[O-])cc1: 0.204

C10H16ClN3O:

C[C@@H]1CCCC[C@H]1CNc1nnoc1Cl: 0.000
C[C@@H]1CCCC[C@@H]1CNc1nnoc1Cl: 0.068